## Bonds broken and formed, computed (isolated molecules, 298.15 K, bond dissociation enthalpies in kJ/mol, from a machine-learned potential, ±3 kJ/mol)

CS(=O)(=O)c1ccc(C=Cc2cn[nH]c2)nn1 + C -> Cc1ccc(S(C)(=O)=O)nn1 + C=Cc1cn[nH]c1: ΔH 33 kJ/mol
  broken: C-C in CS(=O)(=O)c1ccc(C=Cc2cn[nH]c2)nn1 493, C-H in C 438
  formed: C-C in Cc1ccc(S(C)(=O)=O)nn1 431, C-H in C=Cc1cn[nH]c1 467